Relaxed molecules: calculated positions (Å); atoms in no particular order

Positions:
C1 -2.13 -0.19 1.11
O2 -0.07 -0.09 -0.04
C3 1.34 1.67 -1.66
H4 -0.52 -1.61 1.29
S5 2.23 -1.07 0.82
H6 1.14 -0.29 -2.33
C7 1.23 -0.31 -0.21
N8 1.10 2.80 -1.75
H9 2.73 0.10 -1.67
H10 -0.20 -0.03 2.02
H11 -2.61 -0.41 2.06
C12 1.66 0.25 -1.54
H13 -2.27 0.86 0.86
Cl14 -2.97 -1.14 -0.14
C15 -0.67 -0.54 1.18

SMILES: N#CCC(=S)OCCCl


Positions:
C1 0.02 0.34 -1.01
H2 0.02 -2.87 0.99
H3 -1.80 1.49 -1.08
C4 0.75 1.32 -0.11
C5 -1.68 -1.65 0.32
O6 -1.87 -2.14 1.65
O7 -1.94 0.54 1.28
C8 -0.52 -1.95 1.16
O9 0.62 -0.51 -1.65
H10 -1.95 -2.35 -0.46
H11 0.83 2.26 -0.66
H12 0.15 1.49 0.78
H13 -3.24 -0.27 -0.09
C14 -1.48 0.44 -1.07
C15 3.25 1.04 -0.67
H16 3.41 2.11 -0.77
H17 -2.14 -0.04 2.02
H18 -1.81 -0.04 -1.99
H19 0.03 -1.15 1.63
H20 2.98 0.66 -1.66
C21 2.12 0.79 0.28
O22 2.25 0.16 1.31
C23 -2.16 -0.23 0.12
H24 4.15 0.56 -0.32

SMILES: CC(=O)CC(=O)C[C@H](O)[C@H]1CO1


Positions:
H1 -0.56 -1.04 -1.21
H2 2.54 0.89 1.03
C3 1.52 0.53 1.08
H4 0.84 1.33 1.36
H5 -0.43 -1.28 0.56
H6 0.36 1.52 -1.17
C7 2.00 -1.09 -0.71
H8 -2.74 -0.50 0.78
O9 -1.16 0.56 -0.05
O10 1.20 1.04 -1.23
C11 -0.33 -0.56 -0.25
C12 1.09 -0.01 -0.29
H13 -3.10 1.11 0.11
H14 -2.83 -0.26 -0.98
F15 1.44 -0.47 2.02
C16 -2.53 0.20 -0.04
N17 2.70 -1.96 -1.01

SMILES: COC[C@](O)(C#N)CF


Positions:
C1 -0.20 1.54 0.03
C2 1.65 -2.32 -1.32
H3 3.08 -1.55 -2.71
H4 -2.97 1.17 2.69
C5 1.09 -1.05 -0.91
H6 0.57 1.66 -0.72
H7 -0.28 -1.89 0.42
C8 -2.20 1.28 1.94
H9 -2.34 3.42 1.86
Cl10 3.30 -3.91 -2.71
H11 1.50 -0.16 -1.36
C12 -1.84 2.54 1.48
H13 -0.56 3.64 0.16
H14 -1.83 -0.83 1.81
C15 2.63 -2.41 -2.22
C16 -1.55 0.15 1.45
C17 -0.54 0.26 0.48
C18 0.10 -0.96 0.00
C19 -0.84 2.66 0.52
H20 1.25 -3.22 -0.88

SMILES: Cl/C=C/C=C/c1ccccc1


Positions:
N1 2.54 2.86 -1.99
C2 -2.40 -1.36 1.10
H3 -1.26 -4.18 3.47
O4 1.99 1.42 0.39
H5 4.39 1.84 -3.41
N6 -3.81 -4.33 2.76
H7 -2.74 -0.58 0.43
H8 -3.58 -4.82 3.61
C9 -3.30 -2.32 1.52
O10 1.68 3.60 -3.95
C11 -0.07 -0.41 1.10
C12 -1.58 -3.39 2.81
C13 -1.06 -1.39 1.52
C14 -0.26 0.64 0.29
H15 1.04 4.23 -1.75
H16 -4.33 -2.28 1.17
H17 3.17 2.22 -1.53
O18 0.48 2.52 -0.85
H19 1.95 3.82 -0.26
C20 2.50 2.93 -3.35
C21 0.86 1.53 -0.02
C22 1.52 3.45 -1.18
H23 0.93 -0.55 1.50
H24 -4.78 -4.07 2.72
H25 3.09 1.20 -4.44
H26 3.92 2.68 -4.91
H27 0.35 -2.47 2.72
C28 -0.68 -2.43 2.38
H29 -1.21 0.87 -0.16
C30 3.56 2.11 -4.06
C31 -2.91 -3.34 2.38

SMILES: CC(=O)NCOC(=O)/C=C/c1ccc(N)cc1


Positions:
C1 0.28 0.32 3.03
C2 -1.31 -1.59 2.72
C3 1.13 -0.51 -2.05
H4 1.01 1.19 1.34
H5 -1.77 1.22 -1.82
N6 -1.89 -2.28 0.51
H7 -2.64 -3.20 2.18
O8 0.22 0.25 4.25
N9 1.03 1.21 2.35
C10 1.41 1.73 -2.91
H11 -0.33 2.98 -2.85
C12 1.94 0.47 -2.62
H13 2.97 0.25 -2.85
C14 0.08 2.01 -2.62
O15 -1.01 -1.21 -1.25
C16 -0.19 -0.21 -1.77
H17 1.52 -1.49 -1.82
C18 -1.09 -1.31 0.09
H19 1.58 1.87 2.86
C20 -1.99 -2.41 1.83
N21 -0.39 -0.47 0.83
H22 -1.38 -1.69 3.79
C23 -0.73 1.03 -2.05
C24 -0.51 -0.62 2.16
H25 2.04 2.48 -3.36

SMILES: NC(=O)c1ccnc(Oc2ccccc2)n1